Calculated reaction enthalpies from bond strengths (isolated molecules, 298.15 K, bond dissociation enthalpies in kcal/mol, machine-learned potential, ±0.6 kcal/mol)

CN(C)C(CN)C(=O)NCC1CC1 + Br (hydrogen bromide) → NCBr + CN(C)CC(=O)NCC1CC1
Broken: C-C in CN(C)C(CN)C(=O)NCC1CC1 69.4, Br-H in Br (hydrogen bromide) 87.2
Formed: C-Br in NCBr 68.1, C-H in CN(C)CC(=O)NCC1CC1 87.0
ΔH = 156.6 - 155.1 = 1.5 kcal/mol